Conformers (calculated, gas phase, atoms numbered as in the SMILES, hydrogens last, machine-learned potential, ±0.1 kcal/mol):

**CC(C)c1cc(CN)nc(N(C)C)c1**

| conformer | shape | ΔE (kcal/mol) |
| --- | --- | --- |
| 1 | C1-C2-C4-C5 62°; C5-C6-C7-N8 -125°; C6-C7-N8-H25 -53°; N9-C10-N11-C12 16° | 0.00 |
| 2 | C1-C2-C4-C5 -109°; C5-C6-C7-N8 129°; C6-C7-N8-H25 -63°; N9-C10-N11-C12 -165° | 0.29 |
| 3 | C1-C2-C4-C5 -126°; C5-C6-C7-N8 -133°; C6-C7-N8-H25 -48°; N9-C10-N11-C12 165° | 1.14 |

**[N-]=[N+]=N[C@@H]1CCC[C@@H]1C(N)=O**

| conformer | shape | ΔE (kcal/mol) |
| --- | --- | --- |
| 1 | N2-N3-C4-C5 -63°; C7-C8-C9-N10 169°; C8-C9-N10-H20 25° | 0.00 |
| 2 | N2-N3-C4-C5 -146°; C7-C8-C9-N10 31°; C8-C9-N10-H20 -177° | 0.41 |
| 3 | N2-N3-C4-C5 -60°; C7-C8-C9-N10 -172°; C8-C9-N10-H20 171° | 1.62 |
| 4 | N2-N3-C4-C5 25°; C7-C8-C9-N10 -168°; C8-C9-N10-H20 26° | 1.95 |
| 5 | N2-N3-C4-C5 -160°; C7-C8-C9-N10 -89°; C8-C9-N10-H20 -177°; hydrogen bond N10-H···N3 2.11 Å | 2.73 |

**N#CC[C@@H]1C=CCC[C@H]1C(=O)O**

| conformer | shape | ΔE (kcal/mol) |
| --- | --- | --- |
| 1 | C2-C3-C4-C5 64°; C8-C9-C10-O11 112°; C9-C10-O12-H23 179° | 0.00 |
| 2 | C2-C3-C4-C5 -59°; C8-C9-C10-O11 108°; C9-C10-O12-H23 178° | 0.56 |
| 3 | C2-C3-C4-C5 -175°; C8-C9-C10-O11 131°; C9-C10-O12-H23 -178° | 1.47 |
| 4 | C2-C3-C4-C5 -62°; C8-C9-C10-O11 -136°; C9-C10-O12-H23 178° | 1.51 |

**CC(C)C[C@@H](C)OC(=O)COC(F)(F)F**

| conformer | shape | ΔE (kcal/mol) |
| --- | --- | --- |
| 1 | C1-C2-C4-C5 -56°; C2-C4-C5-C6 -176°; C4-C5-O7-C8 152°; C5-O7-C8-O9 0°; O7-C8-C10-O11 174° | 0.00 |
| 2 | C1-C2-C4-C5 -65°; C2-C4-C5-C6 177°; C4-C5-O7-C8 108°; C5-O7-C8-O9 1°; O7-C8-C10-O11 -178° | 0.23 |
| 3 | C1-C2-C4-C5 179°; C2-C4-C5-C6 -177°; C4-C5-O7-C8 154°; C5-O7-C8-O9 1°; O7-C8-C10-O11 17° | 0.33 |
| 4 | C1-C2-C4-C5 179°; C2-C4-C5-C6 60°; C4-C5-O7-C8 154°; C5-O7-C8-O9 -3°; O7-C8-C10-O11 -19° | 0.66 |
| 5 | C1-C2-C4-C5 -179°; C2-C4-C5-C6 61°; C4-C5-O7-C8 156°; C5-O7-C8-O9 0°; O7-C8-C10-O11 -175° | 0.68 |

**CSC[C@@](C)(CNO)c1ccc(F)nc1**

| conformer | shape | ΔE (kcal/mol) |
| --- | --- | --- |
| 1 | C1-S2-C3-C4 -91°; S2-C3-C4-C5 -179°; C3-C4-C6-N7 -178°; C4-C6-N7-O8 175°; C6-N7-O8-H27 127° | 0.00 |
| 2 | C1-S2-C3-C4 -95°; S2-C3-C4-C5 -61°; C3-C4-C6-N7 177°; C4-C6-N7-O8 -173°; C6-N7-O8-H27 -126° | 0.10 |
| 3 | C1-S2-C3-C4 98°; S2-C3-C4-C5 -57°; C3-C4-C6-N7 60°; C4-C6-N7-O8 92°; C6-N7-O8-H27 -119° | 0.25 |
| 4 | C1-S2-C3-C4 -177°; S2-C3-C4-C5 -59°; C3-C4-C6-N7 60°; C4-C6-N7-O8 176°; C6-N7-O8-H27 121° | 0.34 |
| 5 | C1-S2-C3-C4 -101°; S2-C3-C4-C5 62°; C3-C4-C6-N7 177°; C4-C6-N7-O8 -175°; C6-N7-O8-H27 -125° | 0.43 |

**CN1CCC(CC[C@@]2(C)CC[C@H](NN)OC[C@@H]2NN)CC1**

| conformer | shape | ΔE (kcal/mol) |
| --- | --- | --- |
| 1 | C4-C5-C6-C7 -165°; C5-C6-C7-C8 -155°; C6-C7-C8-C9 -172°; C11-C12-N13-N14 164°; C12-N13-N14-H43 -35°; C1 on N2 axial; C6 on C5 axial | 0.00 |
| 2 | C4-C5-C6-C7 -70°; C5-C6-C7-C8 180°; C6-C7-C8-C9 -52°; C11-C12-N13-N14 -69°; C12-N13-N14-H43 156°; C1 on N2 axial; C6 on C5 axial | 1.07 |
| 3 | C4-C5-C6-C7 -74°; C5-C6-C7-C8 166°; C6-C7-C8-C9 171°; C11-C12-N13-N14 -176°; C12-N13-N14-H43 28° | 1.57 |
| 4 | C4-C5-C6-C7 179°; C5-C6-C7-C8 178°; C6-C7-C8-C9 -178°; C11-C12-N13-N14 -176°; C12-N13-N14-H43 27° | 4.72 |
| 5 | C4-C5-C6-C7 163°; C5-C6-C7-C8 171°; C6-C7-C8-C9 -70°; C11-C12-N13-N14 -70°; C12-N13-N14-H43 87° | 6.13 |